Reaction enthalpies from bond strengths (calculated, gas phase, 298.15 K, bond dissociation enthalpies in kJ/mol, machine-learned potential, ±2 kJ/mol)

CN(C)CS(=O)(=O)NCCl + S → O=S(=O)(CS)NCCl + CNC; broken C-N in CN(C)CS(=O)(=O)NCCl 338.7, S-H in S 380.5; formed C-S in O=S(=O)(CS)NCCl 322.1, N-H in CNC 392.6; ΔH 719.2 - 714.7 = 4.5 kJ/mol